Tautomeric equilibria, calculated (gas phase, 298.15 K, ±1.9 kJ/mol)

tautomer A: tautomer B | ΔH (A to B) (kJ/mol) | ΔG (A to B) (kJ/mol) | B at equilibrium (%)
CS(=O)(=O)CC=CC=CO: CS(=O)(=O)CC=CCC=O | -21.4 | -22.8 | >99
CS(=O)(=O)CC=CC=[N+]([O-])O: CS(=O)(=O)CC=CC[N+](=O)[O-] | -23.8 | -23.7 | >99
CSCC=CC=C(O)O: CSCC=CCC(=O)O | -86.2 | -84.3 | >99